## Computed bond dissociation enthalpies (gas phase, 298.15 K, some bonds left out, from a machine-learned potential, ±1.9 kJ/mol)

### NC(S)C(=O)OCC=O

bond	radicals formed	bond dissociation enthalpy (kJ/mol)
C-S	N[CH]C(=O)OCC=O + [SH] (sulfanyl radical)	228.2
C-N	[NH2] (amino radical) + O=CCOC(=O)[CH]S	300.8
C-H	N[C](S)C(=O)OCC=O + [H] (hydrogen atom)	332.9
C-C	[CH2]OC(=O)C(N)S + [CH]=O (formyl radical)	340.9
C-C	N[CH]S + O=[C]OCC=O	351.5
S-H	NC([S])C(=O)OCC=O + [H] (hydrogen atom)	368.4
C-H	NC(S)C(=O)OC[C]=O + [H] (hydrogen atom)	374.3
C-H	NC(S)C(=O)O[CH]C=O + [H] (hydrogen atom)	383.9
C-O	NC(S)[C]=O + [O]CC=O	419.4
N-H	[NH]C(S)C(=O)OCC=O + [H] (hydrogen atom)	423.9

### CS(=O)(=O)C1C=COC1

bond	radicals formed	bond dissociation enthalpy (kJ/mol)
C-S	C[S](=O)=O + [CH]1C=COC1	232.9
C-S	[CH3] (methyl radical) + O=[S](=O)C1C=COC1	298.4
C-H	CS(=O)(=O)[C]1C=COC1 + [H] (hydrogen atom)	351.5
C-H	CS(=O)(=O)C1[CH]OC=C1 + [H] (hydrogen atom)	389.7
C-H	[CH2]S(=O)(=O)C1C=COC1 + [H] (hydrogen atom)	437.2
C-H	CS(=O)(=O)C1C=[C]OC1 + [H] (hydrogen atom)	488.6
C-H	CS(=O)(=O)C1[C]=COC1 + [H] (hydrogen atom)	504.7

### CCCCC(Cl)CN

bond	radicals formed	bond dissociation enthalpy (kJ/mol)
C-C	CCCC[CH]Cl + [CH2]N	343.3
C-N	[CH2]C(Cl)CCCC + [NH2] (amino radical)	361.5
C-Cl	CCCC[CH]CN + [Cl] (chlorine atom)	365.6
C-C	[CH2]C (ethyl radical) + [CH2]CC(Cl)CN	371.7
C-C	[CH2]CCC + NC[CH]Cl	372.1
C-C	[CH2]CC + [CH2]C(Cl)CN	372.5
C-C	[CH3] (methyl radical) + [CH2]CCC(Cl)CN	375.0
C-H	CCCCC(Cl)[CH]N + [H] (hydrogen atom)	381.8
C-H	CCCC[C](Cl)CN + [H] (hydrogen atom)	407.0
C-H	CCC[CH]C(Cl)CN + [H] (hydrogen atom)	411.8
C-H	C[CH]CCC(Cl)CN + [H] (hydrogen atom)	413.2
C-H	CC[CH]CC(Cl)CN + [H] (hydrogen atom)	415.1
N-H	CCCCC(Cl)C[NH] + [H] (hydrogen atom)	423.1
C-H	[CH2]CCCC(Cl)CN + [H] (hydrogen atom)	424.4

### CC(C)(Cl)CC=O

bond	radicals formed	bond dissociation enthalpy (kJ/mol)
C-C	C[C](C)Cl + [CH2]C=O	331.5
C-C	[CH2]C(C)(C)Cl + [CH]=O (formyl radical)	343.7
C-Cl	C[C](C)CC=O + [Cl] (chlorine atom)	350.2
C-C	[CH3] (methyl radical) + C[C](Cl)CC=O	366.2
C-H	CC(C)(Cl)C[C]=O + [H] (hydrogen atom)	372.3
C-H	CC(C)(Cl)[CH]C=O + [H] (hydrogen atom)	388.6
C-H	[CH2]C(C)(Cl)CC=O + [H] (hydrogen atom)	426.9

### C=Cc1cnc(S)nc1

bond	radicals formed	bond dissociation enthalpy (kJ/mol)
C-S	C=Cc1cn[c]nc1 + [SH] (sulfanyl radical)	366.8
S-H	C=Cc1cnc([S])nc1 + [H] (hydrogen atom)	375.0
C-H	C=[C]c1cnc(S)nc1 + [H] (hydrogen atom)	432.3
C-H	C=Cc1[c]nc(S)nc1 + [H] (hydrogen atom)	442.7
C-H	[CH]=Cc1cnc(S)nc1 + [H] (hydrogen atom)	469.8
C-C	[CH]=C (vinyl radical) + Sc1nc[c]cn1	494.6

### OCC1CSCS1

bond	radicals formed	bond dissociation enthalpy (kJ/mol)
C-C	[CH2]O + [CH]1CSCS1	334.1
C-H	OCC1CS[CH]S1 + [H] (hydrogen atom)	362.7
C-H	OC[C]1CSCS1 + [H] (hydrogen atom)	384.0
C-H	OCC1[CH]SCS1 + [H] (hydrogen atom)	384.8
C-H	O[CH]C1CSCS1 + [H] (hydrogen atom)	391.2
C-O	[OH] (hydroxyl radical) + [CH2]C1CSCS1	394.9
O-H	[O]CC1CSCS1 + [H] (hydrogen atom)	438.9

### FC=C([SiH3])C1CC1

bond	radicals formed	bond dissociation enthalpy (kJ/mol)
Si-H	FC=C([SiH2])C1CC1 + [H] (hydrogen atom)	378.5
C-H	FC=C([SiH3])[C]1CC1 + [H] (hydrogen atom)	398.6
C-Si	FC=[C]C1CC1 + [SiH3]	401.8
C-C	FC=[C][SiH3] + [CH]1CC1	438.9
C-H	FC=C([SiH3])C1[CH]C1 + [H] (hydrogen atom)	454.3
C-H	F[C]=C([SiH3])C1CC1 + [H] (hydrogen atom)	463.6
C-F	[F] (fluorine atom) + [CH]=C([SiH3])C1CC1	509.6